A distorted molecule, computed positions (Å) and forces (eV/Å, ±0.009). Atoms in the order of the SMILES, hydrogens last

## C=C(C)/C=C(\OC(F)(F)F)C1CC1

Energy above the relaxed shape: 1.50 eV

atom  x (Å)  y (Å)  z (Å)  Fx (eV/Å)  Fy (eV/Å)  Fz (eV/Å)
C1    2.12   2.55   -0.15  -0.01      -0.03      -0.05
C2    1.32   1.64   0.43   0.03       0.04       0.06
C3    0.89   1.81   1.86   0.00       0.00       -0.01
C4    0.88   0.50   -0.38  0.05       0.04       -0.11
C5    0.16   -0.57  -0.04  1.25       0.31       -0.74
O6    -0.14  -0.78  1.32   0.85       -0.13      -2.42
C7    -1.42  -0.95  1.42   -1.19      0.62       9.56
F8    -2.22  -0.01  1.10   -0.69      0.72       -2.34
F9    -1.93  -2.12  1.39   -0.36      -1.27      -2.01
F10   -1.50  -0.76  2.99   0.15       -0.20      -1.96
C11   -0.27  -1.66  -0.94  0.12       -0.06      0.00
C12   -0.32  -1.47  -2.42  -0.02      0.01       0.03
C13   -1.60  -1.57  -1.65  -0.08      0.00       -0.04
H14   2.44   2.44   -1.18  -0.01      0.00       0.01
H15   2.47   3.41   0.40   0.00       -0.01      0.00
H16   1.23   0.98   2.48   -0.03      0.01       0.02
H17   1.30   2.73   2.26   -0.01      -0.03      -0.02
H18   -0.20  1.84   1.94   -0.01      -0.03      0.03
H19   1.20   0.53   -1.41  -0.03      0.03       0.00
H20   0.00   -2.65  -0.59  0.01       -0.01      -0.01
H21   -0.05  -0.50  -2.82  -0.01      0.00       0.02
H22   -0.01  -2.30  -3.03  -0.01      0.01       0.03
H23   -2.18  -2.47  -1.73  -0.01      -0.01      -0.01
H24   -2.16  -0.66  -1.51  -0.01      0.02       -0.04